## Calculated conformers (isolated molecules, atoms numbered as in the SMILES, hydrogens last, ±0.1 kcal/mol)

### CC(=O)O[C@H](F)Cc1ccc(C#N)cc1

conformer	shape	ΔE (kcal/mol)
1	C1-C2-O4-C5 178°; C2-O4-C5-F6 -86°; O4-C5-C7-C8 -67°; C5-C7-C8-C9 89°	0.00
2	C1-C2-O4-C5 177°; C2-O4-C5-F6 -81°; O4-C5-C7-C8 -179°; C5-C7-C8-C9 -80°	0.53
3	C1-C2-O4-C5 177°; C2-O4-C5-F6 -155°; O4-C5-C7-C8 -177°; C5-C7-C8-C9 -87°	1.00
4	C1-C2-O4-C5 180°; C2-O4-C5-F6 -163°; O4-C5-C7-C8 46°; C5-C7-C8-C9 -101°	1.19

### CC(=O)O[C@H](F)Cc1ccc(Cl)cc1

conformer	shape	ΔE (kcal/mol)
1	C1-C2-O4-C5 179°; C2-O4-C5-F6 -86°; O4-C5-C7-C8 -67°; C5-C7-C8-C9 90°	0.00
2	C1-C2-O4-C5 179°; C2-O4-C5-F6 -87°; O4-C5-C7-C8 -67°; C5-C7-C8-C9 91°	0.01
3	C1-C2-O4-C5 176°; C2-O4-C5-F6 -82°; O4-C5-C7-C8 -178°; C5-C7-C8-C9 -81°	0.60
4	C1-C2-O4-C5 175°; C2-O4-C5-F6 -80°; O4-C5-C7-C8 55°; C5-C7-C8-C9 -98°	0.86

### CC(=O)OC[C@H](F)C(C)=O

conformer	shape	ΔE (kcal/mol)
1	C1-C2-O4-C5 -180°; C2-O4-C5-C6 -179°; O4-C5-C6-F7 68°; C5-C6-C8-C9 113°	0.00
2	C1-C2-O4-C5 -179°; C2-O4-C5-C6 176°; O4-C5-C6-F7 -69°; C5-C6-C8-C9 124°	1.02
3	C1-C2-O4-C5 -178°; C2-O4-C5-C6 -78°; O4-C5-C6-F7 -58°; C5-C6-C8-C9 135°	1.03
4	C1-C2-O4-C5 179°; C2-O4-C5-C6 169°; O4-C5-C6-F7 -68°; C5-C6-C8-C9 118°	1.04
5	C1-C2-O4-C5 -180°; C2-O4-C5-C6 66°; O4-C5-C6-F7 28°; C5-C6-C8-C9 131°	1.94

### CC(=O)OC[C@H](F)CCO

conformer	shape	ΔE (kcal/mol)
1	C1-C2-O4-C5 -180°; C2-O4-C5-C6 -178°; O4-C5-C6-F7 70°; C5-C6-C8-C9 -175°; C6-C8-C9-O10 64°	0.00
2	C1-C2-O4-C5 180°; C2-O4-C5-C6 101°; O4-C5-C6-F7 67°; C5-C6-C8-C9 -175°; C6-C8-C9-O10 63°	0.01
3	C1-C2-O4-C5 -179°; C2-O4-C5-C6 -81°; O4-C5-C6-F7 -69°; C5-C6-C8-C9 61°; C6-C8-C9-O10 -71°	0.30
4	C1-C2-O4-C5 179°; C2-O4-C5-C6 -81°; O4-C5-C6-F7 -66°; C5-C6-C8-C9 -178°; C6-C8-C9-O10 61°	0.48
5	C1-C2-O4-C5 180°; C2-O4-C5-C6 -80°; O4-C5-C6-F7 -65°; C5-C6-C8-C9 179°; C6-C8-C9-O10 178°	0.65

### CC(=O)OC[C@H](F)S(C)(=O)=O

conformer	shape	ΔE (kcal/mol)
1	C1-C2-O4-C5 -174°; C2-O4-C5-C6 68°; O4-C5-C6-F7 168°; C5-C6-S8-C9 166°	0.00
2	C1-C2-O4-C5 -179°; C2-O4-C5-C6 -77°; O4-C5-C6-F7 -61°; C5-C6-S8-C9 174°	0.17
3	C1-C2-O4-C5 -179°; C2-O4-C5-C6 -178°; O4-C5-C6-F7 62°; C5-C6-S8-C9 79°	0.48
4	C1-C2-O4-C5 -180°; C2-O4-C5-C6 176°; O4-C5-C6-F7 -73°; C5-C6-S8-C9 171°	0.74
5	C1-C2-O4-C5 -176°; C2-O4-C5-C6 101°; O4-C5-C6-F7 -59°; C5-C6-S8-C9 71°	1.13

### CC(=O)OC[C@H](F)[S@](C)=O

conformer	shape	ΔE (kcal/mol)
1	C1-C2-O4-C5 -179°; C2-O4-C5-C6 -77°; O4-C5-C6-F7 -62°; C5-C6-S8-C9 164°	0.00
2	C1-C2-O4-C5 179°; C2-O4-C5-C6 77°; O4-C5-C6-F7 178°; C5-C6-S8-C9 164°	0.20
3	C1-C2-O4-C5 177°; C2-O4-C5-C6 -178°; O4-C5-C6-F7 -176°; C5-C6-S8-C9 162°	0.98
4	C1-C2-O4-C5 -180°; C2-O4-C5-C6 175°; O4-C5-C6-F7 -78°; C5-C6-S8-C9 58°	1.05
5	C1-C2-O4-C5 179°; C2-O4-C5-C6 -98°; O4-C5-C6-F7 46°; C5-C6-S8-C9 66°	1.59